# Calculated reaction thermochemistry (gas phase, 298.15 K, ±0.6 kcal/mol)

reaction	ΔH (kcal/mol)
C=CC=CC(=O)C=C + NO (hydroxylamine) = C=CC=CC(C=C)=NO + O (water)	-11.3
C=CC=CC(=O)C=C + CO (methanol) = C=CC=CC(O)(C=C)OC	-5.0
C=CC=CC(=O)C=O + Cl (hydrogen chloride) = CC(Cl)C=CC(=O)C=O	-11.4
C=CC=CC(=O)C=O + OO (hydrogen peroxide) = C=CC=CC(=O)C(=O)O + O (water)	-88.3